Proton affinities (computed, gas phase, 298.15 K, ±0.8 kcal/mol)

CCOC1CCCC2(C(=O)OC3CCC3)CCCSC2N1CN

| ion formed | atom | proton affinity (kcal/mol) |
| --- | --- | --- |
| CCOC1CCCC2(C(=O)OC3CCC3)CCCSC2N1C[NH3+] | N | 245.4 |
| CCOC1CCCC2(C(=O)OC3CCC3)CCCSC2[NH+]1CN | N | 243.9 |
| CCOC1CCCC2(C(=O)OC3CCC3)CCC[SH+]C2N1CN | S | 224.8 |

CCOC1CCCC2NSCC21

| ion formed | atom | proton affinity (kcal/mol) |
| --- | --- | --- |
| CCOC1CCCC2[NH2+]SCC21 | N | 229.2 |
| CCOC1CCCC2N[SH+]CC21 | S | 209.2 |
| CC[OH+]C1CCCC2NSCC21 | O | 207.8 |

CCOC1CCCCC(CCc2nncc3cc(NC)ccc23)N1

| ion formed | atom | proton affinity (kcal/mol) |
| --- | --- | --- |
| CCOC1CCCCC(CCc2[nH+]ncc3cc(NC)ccc23)N1 | N | 251.9 |
| CCOC1CCCCC(CCc2nncc3cc(NC)ccc23)[NH2+]1 | N | 250.9 |
| CCOC1CCCCC(CCc2n[nH+]cc3cc(NC)ccc23)N1 | N | 240.2 |
| CCOC1CCCCC(CCc2nncc3cc([NH2+]C)ccc23)N1 | N | 209.4 |